Calculated enthalpies of homolysis (isolated molecules, 298.15 K, ±0.5 kcal/mol):

**CC(N)S(C)(=O)=O**

bond	radicals formed	enthalpy of homolysis (kcal/mol)
C-S	C[CH]N + C[S](=O)=O	67.1
C-S	CC(N)[S](=O)=O + [CH3]	68.0
C-C	[CH3] + CS(=O)(=O)[CH]N	81.8
C-N	C[CH]S(C)(=O)=O + [NH2]	88.9
C-H	C[C](N)S(C)(=O)=O + [H]	88.9
C-H	[CH2]C(N)S(C)(=O)=O + [H]	101.6
N-H	CC([NH])S(C)(=O)=O + [H]	102.2
C-H	[CH2]S(=O)(=O)C(C)N + [H]	104.1

**NCCCOP(=O)(O)O**

bond	radicals formed	enthalpy of homolysis (kcal/mol)
C-C	[CH2]N + [CH2]COP(=O)(O)O	89.9
C-N	[NH2] + [CH2]CCOP(=O)(O)O	92.3
C-H	N[CH]CCOP(=O)(O)O + [H]	95.2
C-H	NCC[CH]OP(=O)(O)O + [H]	97.3
C-C	[CH2]CN + [CH2]OP(=O)(O)O	97.6
C-H	NC[CH]COP(=O)(O)O + [H]	100.2
C-O	[CH2]CCN + [O]P(=O)(O)O	100.3
N-H	[NH]CCCOP(=O)(O)O + [H]	100.6
O-H	NCCCOP([O])(=O)O + [H]	114.9
O-P	NCCC[O] + O=[P](O)O	118.8
O-P	NCCCO[P](=O)O + [OH]	124.5